**Bonds broken and formed (calculated, isolated molecules, 298.15 K, bond dissociation enthalpies in kJ/mol, machine-learned potential, ±2 kJ/mol)**

NCc1cscc1Cl + [H][H] (hydrogen) → CN (methylamine) + Clc1ccsc1: ΔH -21 kJ/mol
  broken: C-C in NCc1cscc1Cl 422, H-H in [H][H] (hydrogen) 435
  formed: C-H in CN (methylamine) 388, C-H in Clc1ccsc1 490

C#Cc1cccc(F)n1 + Br (hydrogen bromide) → C#Cc1cccc(Br)n1 + F (hydrogen fluoride): ΔH -1 kJ/mol
  broken: C-F in C#Cc1cccc(F)n1 527, Br-H in Br (hydrogen bromide) 365
  formed: C-Br in C#Cc1cccc(Br)n1 323, F-H in F (hydrogen fluoride) 570

NC(=O)c1c[nH]cn1 + [H][H] (hydrogen) → c1c[nH]cn1 (imidazole) + NC=O (formamide): ΔH 13 kJ/mol
  broken: C-C in NC(=O)c1c[nH]cn1 463, H-H in [H][H] (hydrogen) 435
  formed: C-H in c1c[nH]cn1 (imidazole) 492, C-H in NC=O (formamide) 393

CN(C)C=CS(C)(=O)=O + N (ammonia) → CS(=O)(=O)C=CN + CNC (dimethylamine): ΔH 24 kJ/mol
  broken: C-N in CN(C)C=CS(C)(=O)=O 425, N-H in N (ammonia) 449
  formed: C-N in CS(=O)(=O)C=CN 457, N-H in CNC (dimethylamine) 393